# Computed torsional profiles of C/N=C(/C)OC (isolated molecules, the rest relaxed at each angle, atoms numbered as in the SMILES, hydrogens last, ±0.004 eV)

N2-C3-O5-C6 angle (degrees)	relative energy (eV)
0	0.198
60	0.153
120	0.111
180	0.000
240	0.111
300	0.153